One bond to hydrogen stretched or pressed: calculated positions (Å) and forces (meV/Å, ±9); atoms in the order of the SMILES, hydrogens last

molecule,bond,relaxed length (Å),length (Å),"force on H, away from its neighbour (meV/Å)",energy above the relaxed shape (meV)
C=COC/C=C/N(C)C,C2–H12,1.080,0.951,6740,386

C=COC/C=C/N(C)C

Positions:
C1 0.972 -4.099 0.689
C2 0.252 -3.328 1.507
O3 0.028 -1.999 1.413
C4 0.661 -1.340 0.313
C5 0.353 0.110 0.378
C6 -0.438 0.693 -0.537
N7 -0.880 2.000 -0.550
C8 -0.315 2.887 0.440
C9 -1.050 2.597 -1.860
H10 1.045 -5.151 0.913
H11 1.484 -3.728 -0.184
H12 -0.188 -3.686 2.270
H13 1.737 -1.527 0.380
H14 0.296 -1.774 -0.623
H15 0.762 0.666 1.209
H16 -0.819 0.099 -1.361
H17 -0.801 3.857 0.365
H18 0.765 3.023 0.304
H19 -0.490 2.487 1.436
H20 -1.526 1.881 -2.526
H21 -0.095 2.905 -2.304
H22 -1.692 3.473 -1.778

Forces:
C1 60 56 -120
C2 3041 2391 -5221
O3 43 108 -100
C4 -33 -11 12
C5 -21 4 -26
C6 20 -16 6
N7 1 26 14
C8 -15 -18 -27
C9 -16 12 18
H10 -2 0 8
H11 2 -28 2
H12 -3125 -2537 5406
H13 7 2 5
H14 10 9 10
H15 7 14 10
H16 -6 0 5
H17 -9 6 0
H18 25 5 0
H19 -5 -5 12
H20 4 6 1
H21 -1 -7 -6
H22 14 -15 -8